## Conformers (calculated, gas phase, atoms numbered as in the SMILES, hydrogens last, from a machine-learned potential, ±0.004 eV)

### CSCOC(=N)CB(O)O

conformer	shape	energy above the lowest (eV)
1	C1-S2-C3-O4 74°; S2-C3-O4-C5 79°; C3-O4-C5-N6 14°; O4-C5-C7-B8 77°; C5-C7-B8-O9 -180°	0.000
2	C1-S2-C3-O4 -70°; S2-C3-O4-C5 -175°; C3-O4-C5-N6 0°; O4-C5-C7-B8 -57°; C5-C7-B8-O9 33°	0.172
3	C1-S2-C3-O4 69°; S2-C3-O4-C5 178°; C3-O4-C5-N6 -1°; O4-C5-C7-B8 94°; C5-C7-B8-O9 22°	0.255
4	C1-S2-C3-O4 69°; S2-C3-O4-C5 179°; C3-O4-C5-N6 1°; O4-C5-C7-B8 62°; C5-C7-B8-O9 41°	0.319

### COc1ccc(CCSC)cc1

conformer	shape	energy above the lowest (eV)
1	C1-O2-C3-C4 1°; C5-C6-C7-C8 102°; C6-C7-C8-S9 -63°; C7-C8-S9-C10 89°	0.000
2	C1-O2-C3-C4 0°; C5-C6-C7-C8 89°; C6-C7-C8-S9 -179°; C7-C8-S9-C10 -72°	0.018
3	C1-O2-C3-C4 179°; C5-C6-C7-C8 87°; C6-C7-C8-S9 -179°; C7-C8-S9-C10 -71°	0.019
4	C1-O2-C3-C4 180°; C5-C6-C7-C8 88°; C6-C7-C8-S9 -180°; C7-C8-S9-C10 179°	0.027
5	C1-O2-C3-C4 0°; C5-C6-C7-C8 98°; C6-C7-C8-S9 -66°; C7-C8-S9-C10 -70°	0.041

### CC(=O)OCCCCC#N

conformer	shape	energy above the lowest (eV)
1	C1-C2-O4-C5 -176°; C2-O4-C5-C6 83°; O4-C5-C6-C7 74°; C5-C6-C7-C8 -59°; C6-C7-C8-C9 -55°	0.000
2	C1-C2-O4-C5 -179°; C2-O4-C5-C6 103°; O4-C5-C6-C7 -64°; C5-C6-C7-C8 -66°; C6-C7-C8-C9 -175°	0.026
3	C1-C2-O4-C5 -180°; C2-O4-C5-C6 179°; O4-C5-C6-C7 -62°; C5-C6-C7-C8 -179°; C6-C7-C8-C9 62°	0.026
4	C1-C2-O4-C5 -179°; C2-O4-C5-C6 -178°; O4-C5-C6-C7 65°; C5-C6-C7-C8 179°; C6-C7-C8-C9 62°	0.035
5	C1-C2-O4-C5 180°; C2-O4-C5-C6 -81°; O4-C5-C6-C7 179°; C5-C6-C7-C8 179°; C6-C7-C8-C9 -64°	0.037

### CN(C)/C=C/C=C/C=C\c1ccc(N)cc1

conformer	shape	energy above the lowest (eV)
1	C1-N2-C4-C5 149°; C4-C5-C6-C7 180°; C6-C7-C8-C9 -177°; C8-C9-C10-C11 38°; C12-C13-N14-H31 26°	0.000
2	C1-N2-C4-C5 -9°; C4-C5-C6-C7 -180°; C6-C7-C8-C9 177°; C8-C9-C10-C11 144°; C12-C13-N14-H31 -27°	0.002
3	C1-N2-C4-C5 147°; C4-C5-C6-C7 -26°; C6-C7-C8-C9 -175°; C8-C9-C10-C11 39°; C12-C13-N14-H31 26°	0.122
4	C1-N2-C4-C5 -147°; C4-C5-C6-C7 27°; C6-C7-C8-C9 176°; C8-C9-C10-C11 144°; C12-C13-N14-H31 -27°	0.123
5	C1-N2-C4-C5 150°; C4-C5-C6-C7 -178°; C6-C7-C8-C9 -31°; C8-C9-C10-C11 144°; C12-C13-N14-H31 26°	0.169